# Calculated reaction enthalpies from bond strengths (isolated molecules, 298.15 K, bond dissociation enthalpies in kJ/mol, from a machine-learned potential, ±2 kJ/mol)

CC(C)(C)COC(=O)CCO + hydrogen bromide, Br -> O=C(CCO)OCBr + isobutane, CC(C)C: ΔH 43.3 kJ/mol
  broken: C-C in CC(C)(C)COC(=O)CCO 368.0, Br-H in hydrogen bromide, Br 364.7
  formed: C-Br in O=C(CCO)OCBr 284.5, C-H in isobutane, CC(C)C 404.9